# Geometry of COc1nc(/C=C\c2nnns2)c(C(C)=O)[nH]1, C9H9N5O2S, computed (gas phase, Å, at the energy minimum)

26
COc1nc(/C=C\c2nnns2)c(C(C)=O)[nH]1
C 1.0802 -1.0176 1.0211
H 1.5980 -3.3832 -0.5195
C -0.3611 -0.1855 -2.4045
H -1.0549 3.0631 1.5436
C 2.4591 -2.9022 -0.0566
H 2.9197 -2.2467 -0.7950
H 0.9676 -1.5669 -1.6738
C -1.3083 0.9145 -2.4716
C 0.3501 -0.4078 0.0105
N 0.7402 -0.3315 2.1698
C 0.3318 -0.7418 -1.3909
C -0.1412 0.6203 1.8199
O -0.6318 1.4256 2.7468
C 2.0361 -2.1178 1.1530
H -1.8729 2.9638 3.1284
H 3.1728 -3.6574 0.2559
C -1.5520 2.4084 2.2555
N -2.8485 2.7527 -2.4716
H 1.1049 -0.5407 3.0843
O 2.4727 -2.3720 2.2650
N -2.6855 2.2179 -3.6270
N -1.8246 1.1834 -3.6614
H -2.3983 1.9227 1.7756
S -1.9300 1.9956 -1.3063
H -0.2143 -0.6162 -3.3860
N -0.4100 0.6191 0.5347

Rotational constants (GHz): 0.734, 0.275, 0.200